Bond strengths (computed, gas phase, 298.15 K, ±0.6 kcal/mol)

CN(C)COC(=O)c1cccc(CN)c1

{"bond": "C-N", "radicals_formed": "[CH3] + C[N]COC(=O)c1cccc(CN)c1", "bond_dissociation_enthalpy_kcal_per_mol": 82.3}
{"bond": "C-N", "radicals_formed": "C[N]C + [CH2]OC(=O)c1cccc(CN)c1", "bond_dissociation_enthalpy_kcal_per_mol": 83.6}
{"bond": "C-O", "radicals_formed": "[CH2]N(C)C + NCc1cccc(C([O])=O)c1", "bond_dissociation_enthalpy_kcal_per_mol": 85.4}
{"bond": "C-O", "radicals_formed": "CN(C)C[O] + NCc1cccc([C]=O)c1", "bond_dissociation_enthalpy_kcal_per_mol": 100.2}
{"bond": "C-C", "radicals_formed": "CN(C)CO[C]=O + NCc1c[c]ccc1", "bond_dissociation_enthalpy_kcal_per_mol": 106.0}
{"bond": "C-C", "radicals_formed": "CN(C)COC(=O)c1c[c]ccc1 + [CH2]N", "bond_dissociation_enthalpy_kcal_per_mol": 95.6}
{"bond": "C-N", "radicals_formed": "[CH2]c1cccc(C(=O)OCN(C)C)c1 + [NH2]", "bond_dissociation_enthalpy_kcal_per_mol": 73.8}
{"bond": "C-H", "radicals_formed": "[CH2]N(C)COC(=O)c1cccc(CN)c1 + [H]", "bond_dissociation_enthalpy_kcal_per_mol": 93.7}
{"bond": "C-H", "radicals_formed": "CN(C)[CH]OC(=O)c1cccc(CN)c1 + [H]", "bond_dissociation_enthalpy_kcal_per_mol": 95.9}
{"bond": "C-H", "radicals_formed": "CN(C)COC(=O)c1[c]ccc(CN)c1 + [H]", "bond_dissociation_enthalpy_kcal_per_mol": 113.8}
{"bond": "C-H", "radicals_formed": "CN(C)COC(=O)c1c[c]cc(CN)c1 + [H]", "bond_dissociation_enthalpy_kcal_per_mol": 112.6}
{"bond": "C-H", "radicals_formed": "CN(C)COC(=O)c1cc[c]c(CN)c1 + [H]", "bond_dissociation_enthalpy_kcal_per_mol": 112.7}
{"bond": "C-H", "radicals_formed": "CN(C)COC(=O)c1cccc([CH]N)c1 + [H]", "bond_dissociation_enthalpy_kcal_per_mol": 80.6}
{"bond": "N-H", "radicals_formed": "CN(C)COC(=O)c1cccc(C[NH])c1 + [H]", "bond_dissociation_enthalpy_kcal_per_mol": 99.9}
{"bond": "C-H", "radicals_formed": "CN(C)COC(=O)c1[c]c(CN)ccc1 + [H]", "bond_dissociation_enthalpy_kcal_per_mol": 113.6}

CN(C)COC(=O)c1cccc(CO)c1

{"bond": "C-N", "radicals_formed": "[CH3] + C[N]COC(=O)c1cccc(CO)c1", "bond_dissociation_enthalpy_kcal_per_mol": 82.3}
{"bond": "C-N", "radicals_formed": "C[N]C + [CH2]OC(=O)c1cccc(CO)c1", "bond_dissociation_enthalpy_kcal_per_mol": 83.8}
{"bond": "C-O", "radicals_formed": "[CH2]N(C)C + [O]C(=O)c1cccc(CO)c1", "bond_dissociation_enthalpy_kcal_per_mol": 85.9}
{"bond": "C-O", "radicals_formed": "CN(C)C[O] + O=[C]c1cccc(CO)c1", "bond_dissociation_enthalpy_kcal_per_mol": 100.5}
{"bond": "C-C", "radicals_formed": "CN(C)CO[C]=O + OCc1c[c]ccc1", "bond_dissociation_enthalpy_kcal_per_mol": 105.8}
{"bond": "C-C", "radicals_formed": "CN(C)COC(=O)c1c[c]ccc1 + [CH2]O", "bond_dissociation_enthalpy_kcal_per_mol": 99.4}
{"bond": "C-O", "radicals_formed": "[CH2]c1cccc(C(=O)OCN(C)C)c1 + [OH]", "bond_dissociation_enthalpy_kcal_per_mol": 81.9}
{"bond": "C-H", "radicals_formed": "[CH2]N(C)COC(=O)c1cccc(CO)c1 + [H]", "bond_dissociation_enthalpy_kcal_per_mol": 93.8}
{"bond": "C-H", "radicals_formed": "CN(C)[CH]OC(=O)c1cccc(CO)c1 + [H]", "bond_dissociation_enthalpy_kcal_per_mol": 96.0}
{"bond": "C-H", "radicals_formed": "CN(C)COC(=O)c1[c]ccc(CO)c1 + [H]", "bond_dissociation_enthalpy_kcal_per_mol": 113.9}
{"bond": "C-H", "radicals_formed": "CN(C)COC(=O)c1c[c]cc(CO)c1 + [H]", "bond_dissociation_enthalpy_kcal_per_mol": 112.8}
{"bond": "C-H", "radicals_formed": "CN(C)COC(=O)c1cc[c]c(CO)c1 + [H]", "bond_dissociation_enthalpy_kcal_per_mol": 113.5}
{"bond": "C-H", "radicals_formed": "CN(C)COC(=O)c1cccc([CH]O)c1 + [H]", "bond_dissociation_enthalpy_kcal_per_mol": 83.6}
{"bond": "O-H", "radicals_formed": "CN(C)COC(=O)c1cccc(C[O])c1 + [H]", "bond_dissociation_enthalpy_kcal_per_mol": 105.0}
{"bond": "C-H", "radicals_formed": "CN(C)COC(=O)c1[c]c(CO)ccc1 + [H]", "bond_dissociation_enthalpy_kcal_per_mol": 114.8}